**Geometry, computed (gas phase, Å, at the energy minimum)**

44
C14H24N3O2P
H -0.9607 3.2561 3.1712
C -1.1385 -0.2690 0.1199
C -0.6843 1.1802 0.3896
H -0.5832 3.6928 1.5106
H -1.2746 -1.9849 -2.7146
H 1.7842 2.2776 -1.3006
O -2.3059 -0.5428 -0.1357
H 0.5792 2.7781 2.4894
C -0.4406 -2.6010 0.0735
C 3.8216 -2.1713 -0.8715
H 1.1130 2.0488 0.7593
C -0.4795 2.9059 2.2577
N -0.1638 -1.1954 0.2168
N 2.5644 -1.9052 -0.9488
C -0.7759 0.5171 2.8450
H 0.2871 0.2794 2.8045
C 1.0722 1.4595 -1.1949
H 2.9643 -5.1240 -1.5211
H 0.7798 -0.8527 0.3327
H 1.5371 0.5640 -1.6067
H 4.6313 -1.4965 -0.6571
C 1.9633 -3.1435 -1.2463
H 0.1279 -2.4741 -3.6815
C -0.2697 1.7722 -1.8895
C -1.1444 1.5953 1.8224
H -3.1843 0.9239 1.4754
C 2.9478 -4.0691 -1.3232
H -2.9792 1.9964 2.8723
P 0.1871 -3.4348 -1.4603
H -0.0396 -3.1566 0.9236
H -2.2650 1.8253 -0.9802
C -1.2322 2.0627 -0.7397
H -0.1877 2.6022 -2.5886
H -1.5245 -2.7158 0.0762
H -0.6195 0.9051 -2.4496
H -2.9528 2.6579 1.2387
H -1.0108 0.8742 3.8487
H 0.2958 -1.1988 -2.4544
H -1.3404 -0.3997 2.6758
O 4.1483 -3.4635 -1.0879
C -0.1956 -2.1387 -2.6978
H -1.1699 3.1104 -0.4420
N 0.7792 1.2506 0.2418
C -2.6610 1.8015 1.8469
SMILES: C[P@](CNC(=O)[C@]1(C(C)(C)C)CCCN1)c1cocn1